Binding of pairs of molecules, computed (gas phase, best geometry found, against the relaxed molecules far apart, ±0.1 kcal/mol)

{"pair": "C#CN(C)C with CCl", "binding_energy_kcal_per_mol": 3.8, "closest_contact": "N···H 2.46 Å"}
{"pair": "[NH4+] with OC=O", "binding_energy_kcal_per_mol": 21.6, "closest_contact": "H···O 1.63 Å"}

17
C#CN(C)C and CCl, binding energy 3.8 kcal/mol
C -2.8340 0.4501 -1.0242
C -1.6567 0.2399 -0.8575
N -0.3454 0.0086 -0.6315
C 0.0894 -1.3521 -0.9308
C 0.5491 1.0327 -1.1622
H -3.8694 0.6407 -1.1484
H -0.5915 -2.0560 -0.4602
H 0.1091 -1.5437 -2.0088
H 1.0875 -1.4935 -0.5217
H 0.6016 0.9984 -2.2553
H 0.1912 2.0121 -0.8571
H 1.5424 0.8711 -0.7491
C 0.8846 0.0679 2.5834
Cl 2.4837 -0.2697 1.8688
H 0.6540 -0.7298 3.2795
H 0.9425 1.0185 3.0999
H 0.1619 0.1048 1.7753

10
[NH4+] and OC=O, binding energy 21.6 kcal/mol
N 1.7683 0.8278 0.4008
H 2.3164 0.8981 -0.4530
H 2.2971 0.3039 1.0934
H 0.8509 0.3533 0.1991
H 1.5906 1.7640 0.7574
O -2.6772 -0.9392 -0.6467
C -1.4289 -1.0353 -0.2769
O -0.6666 -0.0911 -0.1785
H -2.8974 -0.0135 -0.8291
H -1.1532 -2.0681 -0.0665